**Conformers (calculated, gas phase, atoms numbered as in the SMILES, hydrogens last, from a machine-learned potential, ±0.4 kJ/mol)**

O=C/C(=C/c1ccc(Cl)cc1)C1CC1

conformer: shape, energy above the lowest (kJ/mol)
- 1: O1-C2-C3-C4 173°; C3-C4-C5-C6 -144°; C2-C3-C12-C13 45°, 0.0
- 2: O1-C2-C3-C4 176°; C3-C4-C5-C6 30°; C2-C3-C12-C13 -63°, 1.4
- 3: O1-C2-C3-C4 0°; C3-C4-C5-C6 -27°; C2-C3-C12-C13 58°, 8.2

O=C/C(=C\c1ccc(Cl)cc1)C1CC1

- 1: O1-C2-C3-C4 -174°; C3-C4-C5-C6 42°; C2-C3-C12-C13 -170°, 0.0
- 2: O1-C2-C3-C4 -170°; C3-C4-C5-C6 -138°; C2-C3-C12-C13 161°, 1.5
- 3: O1-C2-C3-C4 -25°; C3-C4-C5-C6 -160°; C2-C3-C12-C13 -148°, 15.3

C#C[C@@H]1CCC[C@@H]2CCCC[C@@H]2C1

- 1: C6 on C7 equatorial; C13 on C12 axial, 0.0
- 2: C6 on C7 axial; C13 on C12 equatorial, 2.0
- 3: C6 on C7 equatorial; C13 on C12 axial, 7.9
- 4: C6 on C7 axial; C13 on C12 equatorial, 14.1
- 5: differs in other angles, 16.6